Calculated effects of one substituent (isolated molecules, 298.15 K, machine-learned potential, ±0.02 eV)

**Addition of hydrogen cyanide to the carbonyl group with C#N**

| substituent | molecule | product | reaction enthalpy (eV) |
| --- | --- | --- | --- |
| carbamoyl | CCC(CC=O)C(N)=O | CCC(CC(O)C#N)C(N)=O | -0.604 |
| H | CCCCC=O | CCCCC(O)C#N | -0.567 |
| 2-furyl | CCC(CC=O)c1ccco1 | CCC(CC(O)C#N)c1ccco1 | -0.548 |
| bromo | CCC(Br)CC=O | CCC(Br)CC(O)C#N | -0.548 |
| silyl | CCC([SiH3])CC=O | CCC([SiH3])CC(O)C#N | -0.538 |
| isopropyl | CCC(CC=O)C(C)C | CCC(CC(O)C#N)C(C)C | -0.511 |
| trifluoromethyl | CCC(CC=O)C(F)(F)F | CCC(CC(O)C#N)C(F)(F)F | -0.486 |

**Bond dissociation enthalpy**

| substituent | molecule | product | bond dissociation enthalpy (eV) |
| --- | --- | --- | --- |
| acetoxy | CC(=O)ON1CC(C(=O)O)CC1=O | CC(=O)ON1C[C](C(=O)O)CC1=O + [H] | 3.883 |
| methyl | CN1CC(C(=O)O)CC1=O | CN1C[C](C(=O)O)CC1=O + [H] | 3.898 |
| vinyl | C=CN1CC(C(=O)O)CC1=O | C=CN1C[C](C(=O)O)CC1=O + [H] | 3.899 |
| isopropyl | CC(C)N1CC(C(=O)O)CC1=O | CC(C)N1C[C](C(=O)O)CC1=O + [H] | 3.911 |
| carbamoyl | NC(=O)N1CC(C(=O)O)CC1=O | NC(=O)N1C[C](C(=O)O)CC1=O + [H] | 3.924 |
| methoxycarbonyl | COC(=O)N1CC(C(=O)O)CC1=O | COC(=O)N1C[C](C(=O)O)CC1=O + [H] | 3.925 |
| methoxy | CON1CC(C(=O)O)CC1=O | CON1C[C](C(=O)O)CC1=O + [H] | 3.948 |
| fluoro | O=C(O)C1CC(=O)N(F)C1 | O=C(O)[C]1CC(=O)N(F)C1 + [H] | 3.984 |

**Oxidation of the sulfur atom with hydrogen peroxide with OO**

| substituent | molecule | product | reaction enthalpy (eV) |
| --- | --- | --- | --- |
| trimethylsilyl | C[Si](C)(C)CSCc1cccs1 | C[Si](C)(C)CS(=O)Cc1cccs1 + O | -2.288 |
| H | CSCc1cccs1 | CS(=O)Cc1cccs1 + O | -2.279 |
| carboxymethyl | O=C(O)CCSCc1cccs1 | O=C(O)CCS(=O)Cc1cccs1 + O | -2.253 |
| 2-oxopropyl | CC(=O)CCSCc1cccs1 | CC(=O)CCS(=O)Cc1cccs1 + O | -2.252 |
| 4-methylphenyl | Cc1ccc(CSCc2cccs2)cc1 | Cc1ccc(CS(=O)Cc2cccs2)cc1 + O | -2.251 |
| 4-nitrophenyl | O=[N+]([O-])c1ccc(CSCc2cccs2)cc1 | O=[N+]([O-])c1ccc(CS(=O)Cc2cccs2)cc1 + O | -2.235 |
| 4-pyridyl | c1csc(CSCc2ccncc2)c1 | O=S(Cc1ccncc1)Cc1cccs1 + O | -2.234 |
| phenoxy | c1ccc(OCSCc2cccs2)cc1 | O=S(COc1ccccc1)Cc1cccs1 + O | -2.140 |